Electron affinities of radicals (computed, isolated molecules, 298.15 K, machine-learned potential, ±2 kJ/mol)

radical	anion	electron affinity (kJ/mol)
NC(=O)[C]1CCC(Cc2ccccc2)CC1	NC(=O)[C-]1CCC(Cc2ccccc2)CC1	135.8
CN(CN)C(=O)[CH]S	CN(CN)C(=O)[CH-]S	153.2
CN(C[NH])C(=O)CS	CN(C[NH-])C(=O)CS	172.1
CS(=O)(=O)C1CCC(=O)[C](F)C1	CS(=O)(=O)C1CCC(=O)[C-](F)C1	211.3
CS(=O)(=O)[C]1CCC(=O)C(F)C1	CS(=O)(=O)[C-]1CCC(=O)C(F)C1	232.5
CS(=O)(=O)C1C[CH]C(=O)C(F)C1	CS(=O)(=O)C1C[CH-]C(=O)C(F)C1	234.7
CN(CN)C(=O)C[S]	CN(CN)C(=O)C[S-]	255.8
Nc1ccc(-c2ccnc([CH]C(=O)O)n2)cc1	Nc1ccc(-c2ccnc([CH-]C(=O)O)n2)cc1	257.4
[CH2]S(=O)(=O)C1CCC(=O)C(F)C1	[CH2-]S(=O)(=O)C1CCC(=O)C(F)C1	264.8
[NH]c1ccc(-c2ccnc(CC(=O)O)n2)cc1	[NH-]c1ccc(-c2ccnc(CC(=O)O)n2)cc1	275.3
[NH]C(=O)C1CCC(Cc2ccccc2)CC1	[NH-]C(=O)C1CCC(Cc2ccccc2)CC1	283.5
COC1=NC(C(=O)O)=C[N]1	COc1nc(C(=O)O)c[n-]1	305.8
[C]#CC1CCCC(Cl)C1	[C-]#CC1CCCC(Cl)C1	308.8
COc1nc(C([O])=O)c[nH]1	COc1nc(C(=O)[O-])c[nH]1	317.3
Nc1ccc(-c2ccnc(CC([O])=O)n2)cc1	Nc1ccc(-c2ccnc(CC(=O)[O-])n2)cc1	338.6